## Calculated effects of one substituent (gas phase, 298.15 K, from a machine-learned potential, ±0.5 kcal/mol)

### Bond dissociation enthalpy

substituent: molecule; product; bond dissociation enthalpy (kcal/mol)
acetoxy: COCNC(=O)c1cccc(OC(C)=O)c1; COCNC(=O)c1[c]c(OC(C)=O)ccc1 + [H]; 110.3
H: COCNC(=O)c1ccccc1; COCNC(=O)c1[c]cccc1 + [H]; 110.6
methoxycarbonyl: COCNC(=O)c1cccc(C(=O)OC)c1; COCNC(=O)c1[c]c(C(=O)OC)ccc1 + [H]; 111.7
cyano: COCNC(=O)c1cccc(C#N)c1; COCNC(=O)c1[c]c(C#N)ccc1 + [H]; 112.4
methylsulfonyl: COCNC(=O)c1cccc(S(C)(=O)=O)c1; COCNC(=O)c1[c]c(S(C)(=O)=O)ccc1 + [H]; 112.7

substituent: molecule; product; bond dissociation enthalpy (kcal/mol)
dimethylphosphino: CP(C)C1=CC(=O)C=CC1=O; CP(C)C1=CC(=O)C=[C]C1=O + [H]; 112.3
hydroxymethyl: O=C1C=CC(=O)C(CO)=C1; O=C1C=[C]C(=O)C(CO)=C1 + [H]; 113.1
amino: NC1=CC(=O)C=CC1=O; NC1=CC(=O)C=[C]C1=O + [H]; 113.2
4-cyanophenyl: N#Cc1ccc(C2=CC(=O)C=CC2=O)cc1; N#Cc1ccc(C2=CC(=O)C=[C]C2=O)cc1 + [H]; 113.2
difluoromethyl: O=C1C=CC(=O)C(C(F)F)=C1; O=C1C=[C]C(=O)C(C(F)F)=C1 + [H]; 113.4

### Proton affinity

substituent: molecule; product; proton affinity (kcal/mol)
trifluoromethyl: NC(S)C(=O)OCC(F)(F)F; [NH3+]C(S)C(=O)OCC(F)(F)F; 208.3
hydroxy: NC(S)C(=O)OCO; [NH3+]C(S)C(=O)OCO; 211.0
methylthio: CSCOC(=O)C(N)S; CSCOC(=O)C([NH3+])S; 214.0
methyl: CCOC(=O)C(N)S; CCOC(=O)C([NH3+])S; 214.1
cyclopropyl: NC(S)C(=O)OCC1CC1; [NH3+]C(S)C(=O)OCC1CC1; 216.2